## Isomers of C11H13NO2, calculated (gas phase, 298.15 K, ±1 kJ/mol)

isomer,enthalpy above the lowest of these (kJ/mol)
COC/C=C/c1cccc(C(N)=O)c1,0
COC/C=C\c1cccc(C(N)=O)c1,3